Calculated forces (±0.009 eV/Å), one bond to hydrogen stretched or pressed. Atoms in the order of the SMILES, hydrogens last

molecule                    bond     relaxed length (Å)  length (Å)  force on H, away from its neighbour (eV/Å)  energy above the relaxed shape (eV)
O=C/C=C/C=C\C=C\c1ccncc1    C14–H25  1.082               1.407       -4.744                                      1.040
C=C=CC[N+](=O)[O-]          C1–H8    1.082               1.406       -4.717                                      1.040
CC[C@H]1NC(=O)[C@@H]1B(O)O  C2–H15   1.091               1.419       -4.326                                      0.962